# Calculated conformers (isolated molecules, atoms numbered as in the SMILES, hydrogens last, from a machine-learned potential, ±0.004 eV)

## CN(C)[C@@]1(N)OCCC[C@@H]1NO

| conformer | shape | relative energy (eV) |
| --- | --- | --- |
| 1 | C1-N2-C4-N5 -65°; N2-C4-N5-H19 -178°; C9-C10-N11-O12 159°; C10-N11-O12-H29 83°; hydrogen bond O12-H···N5 2.15 Å | 0.000 |
| 2 | C1-N2-C4-N5 56°; N2-C4-N5-H19 50°; C9-C10-N11-O12 69°; C10-N11-O12-H29 124°; N2 on C4 equatorial; N5 on C4 axial; N11 on C10 equatorial | 0.099 |
| 3 | C1-N2-C4-N5 -177°; N2-C4-N5-H19 -170°; C9-C10-N11-O12 157°; C10-N11-O12-H29 75°; hydrogen bond O12-H···N5 2.09 Å | 0.148 |
| 4 | C1-N2-C4-N5 61°; N2-C4-N5-H19 -62°; C9-C10-N11-O12 61°; C10-N11-O12-H29 125° | 0.152 |
| 5 | C1-N2-C4-N5 57°; N2-C4-N5-H19 178°; C9-C10-N11-O12 -67°; C10-N11-O12-H29 127°; hydrogen bond N5-H···O12 2.14 Å | 0.154 |

## CN(C)[C@@]1(N)OCCC[C@H]1NO

| conformer | shape | relative energy (eV) |
| --- | --- | --- |
| 1 | C1-N2-C4-N5 -60°; N2-C4-N5-H19 178°; C9-C10-N11-O12 -157°; C10-N11-O12-H29 -85°; N2 on C4 axial; N5 on C4 equatorial; N11 on C10 equatorial; hydrogen bond O12-H···N5 2.27 Å | 0.000 |
| 2 | C1-N2-C4-N5 59°; N2-C4-N5-H19 -65°; C9-C10-N11-O12 -88°; C10-N11-O12-H29 126°; N2 on C4 equatorial; N5 on C4 axial; N11 on C10 axial; hydrogen bond N11-H···N2 2.17 Å | 0.019 |
| 3 | C1-N2-C4-N5 -59°; N2-C4-N5-H19 -173°; C9-C10-N11-O12 -37°; C10-N11-O12-H29 -127°; N2 on C4 equatorial; N5 on C4 axial; N11 on C10 axial | 0.092 |
| 4 | C1-N2-C4-N5 -63°; N2-C4-N5-H19 -61°; C9-C10-N11-O12 70°; C10-N11-O12-H29 82°; N2 on C4 equatorial; N5 on C4 axial; N11 on C10 axial; hydrogen bond O12-H···N2 2.26 Å | 0.140 |
| 5 | C1-N2-C4-N5 -160°; N2-C4-N5-H19 54°; C9-C10-N11-O12 -150°; C10-N11-O12-H29 123°; N2 on C4 equatorial; N5 on C4 axial; N11 on C10 axial | 0.162 |

## CN(C)[C@@]1(/N=C/[C@@H]2CCCNCC2)C[C@H]2CCC[C@@H](CCO)[C@@H]2C1

| conformer | shape | relative energy (eV) |
| --- | --- | --- |
| 1 | C1-N2-C4-N5 59°; N2-C4-N5-C6 -149°; N5-C6-C7-C8 2°; C18-C19-C20-C21 -66°; C19-C20-C21-O22 -178°; C14 on C15 equatorial; C20 on C19 equatorial; C24 on C23 equatorial | 0.000 |
| 2 | C1-N2-C4-N5 53°; N2-C4-N5-C6 135°; N5-C6-C7-C8 6°; C18-C19-C20-C21 -58°; C19-C20-C21-O22 -57°; C14 on C15 equatorial; C20 on C19 equatorial; C24 on C23 equatorial | 0.009 |
| 3 | C1-N2-C4-N5 59°; N2-C4-N5-C6 -149°; N5-C6-C7-C8 117°; C18-C19-C20-C21 -162°; C19-C20-C21-O22 175°; C14 on C15 equatorial; C20 on C19 equatorial; C24 on C23 equatorial | 0.027 |
| 4 | C1-N2-C4-N5 -67°; N2-C4-N5-C6 -26°; N5-C6-C7-C8 4°; C18-C19-C20-C21 70°; C19-C20-C21-O22 -180°; C14 on C15 equatorial; C20 on C19 equatorial; C24 on C23 equatorial | 0.046 |
| 5 | C1-N2-C4-N5 64°; N2-C4-N5-C6 -94°; N5-C6-C7-C8 4°; C18-C19-C20-C21 61°; C19-C20-C21-O22 71°; C14 on C15 equatorial; C20 on C19 equatorial; C24 on C23 equatorial | 0.092 |

## CN(C)[C@@]1(/N=C/[C@@H]2CCCNCC2)C[C@H]2CCC[C@@H](CCO)[C@H]2C1

| conformer | shape | relative energy (eV) |
| --- | --- | --- |
| 1 | C1-N2-C4-N5 62°; N2-C4-N5-C6 150°; N5-C6-C7-C8 8°; C18-C19-C20-C21 -179°; C19-C20-C21-O22 59°; C14 on C15 equatorial; C20 on C19 equatorial; C24 on C23 axial | 0.000 |
| 2 | C1-N2-C4-N5 67°; N2-C4-N5-C6 25°; N5-C6-C7-C8 111°; C18-C19-C20-C21 -178°; C19-C20-C21-O22 178°; C14 on C15 equatorial; C20 on C19 equatorial; C24 on C23 axial | 0.110 |
| 3 | C1-N2-C4-N5 -170°; N2-C4-N5-C6 28°; N5-C6-C7-C8 -118°; C18-C19-C20-C21 -69°; C19-C20-C21-O22 -177°; C14 on C15 equatorial; C20 on C19 equatorial; C24 on C23 axial | 0.165 |
| 4 | C1-N2-C4-N5 70°; N2-C4-N5-C6 -114°; N5-C6-C7-C8 -116°; C18-C19-C20-C21 -174°; C19-C20-C21-O22 -180°; C14 on C15 equatorial; C20 on C19 equatorial; C24 on C23 axial | 0.172 |
| 5 | C1-N2-C4-N5 -170°; N2-C4-N5-C6 28°; N5-C6-C7-C8 -117°; C18-C19-C20-C21 -178°; C19-C20-C21-O22 60°; C14 on C15 equatorial; C20 on C19 equatorial; C24 on C23 axial | 0.206 |